Relaxed molecules, calculated positions (Å). Atoms in no particular order

Positions:
C1 -3.012 0.945 1.627
C2 1.900 -3.025 -1.869
C3 -0.134 2.003 1.780
C4 -0.923 0.027 -0.421
H5 -0.434 2.844 2.407
H6 0.745 2.307 1.210
H7 -1.774 -0.225 -1.064
C8 -1.991 2.897 -0.495
O9 3.180 -3.173 0.390
H10 -2.392 3.736 0.076
H11 2.524 -3.807 -2.295
H12 -1.407 -1.616 0.978
C13 0.658 -1.549 0.697
H14 0.156 1.181 2.435
H15 0.051 1.170 -2.043
H16 -2.756 2.588 -1.209
H17 -3.418 1.777 2.205
C18 -0.589 -1.129 0.463
H19 2.309 0.432 -1.641
H20 1.616 -2.302 -2.627
C21 0.239 0.455 -1.251
H22 -3.804 0.578 0.972
O23 3.999 -1.583 -1.336
H24 2.539 -0.505 0.762
H25 -2.757 0.149 2.328
H26 0.848 -2.363 1.383
S27 2.910 -2.230 -0.658
C28 1.495 0.055 -1.037
Si29 -1.521 1.495 0.645
H30 -1.131 3.262 -1.058
H31 1.029 -3.452 -1.380
C32 1.850 -0.940 0.026

Bonds of each atom but hydrogen, with their lengths:
C1: H17 1.091, H22 1.091, H25 1.091, Si29 1.868
C2: H11 1.087, H20 1.085, S27 1.766, H31 1.086
C3: H5 1.091, H6 1.091, H14 1.090, Si29 1.863
C4: H7 1.096, C18 1.493, C21 1.491, Si29 1.910
C8: H10 1.091, H16 1.091, Si29 1.867, H30 1.091
O9: S27 1.435
C13: C18 1.336, H26 1.081, C32 1.497
C18: C4 1.493, H12 1.082, C13 1.336
C21: C4 1.491, H15 1.083, C28 1.335
O23: S27 1.437
S27: C2 1.766, O9 1.435, O23 1.437, C32 1.804
C28: H19 1.081, C21 1.335, C32 1.499
Si29: C1 1.868, C3 1.863, C4 1.910, C8 1.867
C32: C13 1.497, H24 1.098, S27 1.804, C28 1.499

Double bonds: O9=S27, C13=C18, C21=C28, O23=S27

SMILES: C[Si](C)(C)[C@@H]1C=C[C@@H](S(C)(=O)=O)C=C1

Atoms in the order of the SMILES: C1, Si29, C8, C3, C4, C18, C13, C32, S27, C2, O9, O23, C28, C21

---

Positions:
H1 -1.641 -1.516 0.182
H2 4.449 0.516 0.775
H3 1.636 -2.604 0.443
C4 0.187 -1.067 0.374
H5 -2.942 0.522 -1.792
C6 -1.160 0.739 -0.683
C7 2.611 -0.804 0.886
H8 0.967 0.780 -0.137
H9 -0.579 2.795 -0.658
H10 -1.447 2.284 0.776
C11 3.587 -0.101 0.828
C12 -1.403 2.173 -0.308
H13 1.231 -1.923 2.000
C14 0.085 0.156 -0.165
H15 -1.819 -0.946 -1.792
C16 -2.029 0.060 -1.448
H17 -2.328 2.547 -0.740
C18 1.434 -1.663 0.959
O19 -0.840 -1.949 0.501

Bonds of each atom but hydrogen, with their lengths:
C4: C14 1.340, C18 1.501, O19 1.360
C6: C12 1.502, C14 1.469, C16 1.342
C7: C11 1.204, C18 1.459
C11: H2 1.061, C7 1.204
C12: C6 1.502, H9 1.090, H10 1.091, H17 1.087
C14: C4 1.340, C6 1.469, H8 1.081
C16: H5 1.080, C6 1.342, H15 1.084
C18: H3 1.092, C4 1.501, C7 1.459, H13 1.092
O19: H1 0.965, C4 1.360

Double bonds: C4=C14, C6=C16
Triple bond: C7#C11

SMILES: C#CC/C(O)=C/C(=C)C

Atoms in the order of the SMILES: C11, C7, C18, C4, O19, C14, C6, C16, C12

---

Positions:
S1 1.679 0.048 -1.244
C2 -0.117 -0.992 0.760
O3 -0.167 1.602 0.653
H4 -1.160 0.184 -0.485
H5 -0.265 -1.853 1.399
H6 -1.085 1.336 3.383
C7 0.655 0.819 -2.501
H8 -0.087 1.449 -2.013
C9 -1.067 0.407 2.820
H10 -2.006 0.262 2.291
H11 1.329 1.431 -3.094
N12 -1.001 -0.823 -0.385
O13 2.625 -0.853 -1.944
C14 0.416 -1.109 -0.610
H15 -0.854 -0.428 3.486
S16 0.262 0.555 1.625
H17 0.644 -2.083 -1.028
H18 0.199 0.047 -3.116

Bonds of each atom but hydrogen, with their lengths:
S1: C7 1.795, O13 1.482, C14 1.826
C2: H5 1.082, N12 1.456, C14 1.475, S16 1.812
O3: S16 1.492
C7: S1 1.795, H8 1.089, H11 1.086, H18 1.087
C9: H6 1.086, H10 1.087, H15 1.089, S16 1.793
N12: C2 1.456, H4 1.024, C14 1.463
O13: S1 1.482
C14: S1 1.826, C2 1.475, N12 1.463, H17 1.084
S16: C2 1.812, O3 1.492, C9 1.793

Double bonds: S1=O13, O3=S16

SMILES: C[S@](=O)[C@H]1N[C@H]1[S@](C)=O

Atoms in the order of the SMILES: C9, S16, O3, C2, N12, C14, S1, C7, O13